Reaction enthalpies from bond strengths (calculated, gas phase, 298.15 K, bond dissociation enthalpies in kJ/mol, ±3 kJ/mol):

CC(C)(C)CC(=O)OCc1ccccc1 + chloromethane, CCl -> methane, C + CC(C)(C)CC(=O)OCc1cccc(Cl)c1: ΔH -22.5 kJ/mol
  broken: H-C in CC(C)(C)CC(=O)OCc1ccccc1 471.4, C-Cl in chloromethane, CCl 349.7
  formed: H-C in methane, C 438.0, C-Cl in CC(C)(C)CC(=O)OCc1cccc(Cl)c1 405.6